Enthalpies of isomers (computed, gas phase, 298.15 K):

**C5H8OS (±0.7 kJ/mol)**

isomer	enthalpy above the lowest of these (kJ/mol)
O[C@@H]1C[C@@H]1/C=C\S	0
O[C@@H]1C[C@H]1/C=C\S	0
O[C@@H]1C[C@@H]1/C=C/S	3
O[C@@H]1C[C@H]1/C=C/S	5

**C4H4ClF3OS (±1.9 kJ/mol)**

isomer	enthalpy above the lowest of these (kJ/mol)
O=C(CCl)SCC(F)(F)F	0
O=C(CC(F)(F)F)SCCl	1
FC(F)(F)OC(=S)CCCl	43
FC(F)(F)COC(=S)CCl	59
FC(F)(F)OC1(Cl)CSC1	68
FC(F)(F)OCC(=S)CCl	73

**C4H10O3 (±1.4 kJ/mol)**

isomer	enthalpy above the lowest of these (kJ/mol)
OCC(CO)CO	0
OCCOCCO	33
COOCCCO	262
COCCOOC	309

**C10H16F3N5O (±1.2 kJ/mol)**

isomer	enthalpy above the lowest of these (kJ/mol)
O[C@@H]([C@H](CC[C@@H]1CCCN1)n1ncnn1)C(F)(F)F	0
O[C@@H]([C@@H](CC[C@@H]1CCCN1)n1ncnn1)C(F)(F)F	6
O[C@@H]([C@@H](CC[C@H]1CCCN1)n1ncnn1)C(F)(F)F	12
O[C@@H]([C@H](CC[C@H]1CCCN1)n1ncnn1)C(F)(F)F	15

**C13H13ClS (±3 kJ/mol)**

isomer	enthalpy above the lowest of these (kJ/mol)
Cc1ccc([C@@H](Cl)Cc2cccs2)cc1	0
Cc1ccc(C[C@@H](Cl)c2cccs2)cc1	1
CS[C@H]1C=C[C@H](c2ccc(Cl)cc2)C=C1	85

**C9H12O2S (±0.9 kJ/mol)**

isomer	enthalpy above the lowest of these (kJ/mol)
COCCO/C=C\c1cccs1	0
COCCO/C=C/c1cccs1	1